Computed conformers (isolated molecules, atoms numbered as in the SMILES, hydrogens last, ±0.4 kJ/mol)

C=CC/C=C(/c1ccc(F)cc1)C1CC1:

conformer: shape | relative energy (kJ/mol)
1: C1-C2-C3-C4 11°; C2-C3-C4-C5 -112°; C4-C5-C6-C7 -32°; C4-C5-C13-C14 129° | 0.0
2: C1-C2-C3-C4 -117°; C2-C3-C4-C5 -123°; C4-C5-C6-C7 -36°; C4-C5-C13-C14 136° | 1.9
3: C1-C2-C3-C4 8°; C2-C3-C4-C5 -100°; C4-C5-C6-C7 37°; C4-C5-C13-C14 -140° | 2.0
4: C1-C2-C3-C4 -117°; C2-C3-C4-C5 -107°; C4-C5-C6-C7 36°; C4-C5-C13-C14 -67° | 2.8
5: C1-C2-C3-C4 122°; C2-C3-C4-C5 -112°; C4-C5-C6-C7 36°; C4-C5-C13-C14 -137° | 4.0

CC#C/C(=C/C(N)=O)C1CC1:

1: C4-C5-C6-N7 -176°; C5-C6-N7-H16 173°; C3-C4-C9-C10 -33° | 0.0
2: C4-C5-C6-N7 -180°; C5-C6-N7-H16 -174°; C3-C4-C9-C10 34° | 0.0
3: C4-C5-C6-N7 38°; C5-C6-N7-H16 168°; C3-C4-C9-C10 -25° | 9.4

CC#C/C(=C/C1CC1)C1CC1:

1: C4-C5-C6-C7 58°; C3-C4-C9-C10 39° | 0.0
2: C4-C5-C6-C7 149°; C3-C4-C9-C10 -127° | 0.9
3: C4-C5-C6-C7 -116°; C3-C4-C9-C10 64° | 11.1
4: C4-C5-C6-C7 -139°; C3-C4-C9-C10 49° | 12.3

CC#C/C(=C\C1CC1)C1CC1:

1: C4-C5-C6-C7 147°; C3-C4-C9-C10 82° | 0.0
2: C4-C5-C6-C7 -36°; C3-C4-C9-C10 -80° | 10.8

CC#C/C(=C\[C@H]1CO1)C1CC1:

1: C4-C5-C6-C7 150°; C3-C4-C9-C10 83° | 0.0
2: C4-C5-C6-C7 148°; C3-C4-C9-C10 -158° | 0.7

CC#C/C(=C/c1ccco1)C1CC1:

1: C4-C5-C6-C7 179°; C3-C4-C11-C12 35° | 0.0
2: C4-C5-C6-C7 178°; C3-C4-C11-C12 -34° | 0.1
3: C4-C5-C6-C7 -22°; C3-C4-C11-C12 12° | 2.7
4: C4-C5-C6-C7 177°; C3-C4-C11-C12 -141° | 23.5